# Electron affinities of radicals, calculated (isolated molecules, 298.15 K, ±3 kJ/mol)

radical: anion; electron affinity (kJ/mol)
O=S(=O)(NC1CCOCO1)[C]1CCCN1: O=S(=O)(NC1CCOCO1)[C-]1CCCN1; 129
O=S(=O)(NC1CCc2[nH]ccc21)[C]1CC1: O=S(=O)(NC1CCc2[nH]ccc21)[C-]1CC1; 200
O=S(=O)(NC1CCc2c(ncc3ccccc23)S1)[C]1CCSCC1: O=S(=O)(NC1CCc2c(ncc3ccccc23)S1)[C-]1CCSCC1; 219
O=S(=O)(NC1CCC2=C1C=C[N]2)C1CC1: O=S(=O)(NC1CCc2[n-]ccc21)C1CC1; 255
O=S(=O)([N]C1CCc2[nH]ccc21)C1CC1: O=S(=O)([N-]C1CCc2[nH]ccc21)C1CC1; 277
O=S(=O)(NC1CNCSC1)C1([S])CCCS1: O=S(=O)(NC1CNCSC1)C1([S-])CCCS1; 293
O=S(=O)([N]C1CCSC1)c1ccccc1: O=S(=O)([N-]C1CCSC1)c1ccccc1; 326
O=S(=O)([N]C1CCOCO1)C1CCCN1: O=S(=O)([N-]C1CCOCO1)C1CCCN1; 340
O=S(=O)([N]C1CNCSC1)C1(S)CCCS1: O=S(=O)([N-]C1CNCSC1)C1(S)CCCS1; 342
O=S(=O)([N]C1CCc2c(ncc3ccccc23)S1)C1CCSCC1: O=S(=O)([N-]C1CCc2c(ncc3ccccc23)S1)C1CCSCC1; 342
O=S(=O)([N]C1CCNC2OCCCC2C1)c1nnns1: O=S(=O)([N-]C1CCNC2OCCCC2C1)c1nnns1; 376